Calculated conformers (isolated molecules, atoms numbered as in the SMILES, hydrogens last, from a machine-learned potential, ±0.4 kJ/mol)

CN[C@H]1CC[C@H](/C=N/[C@H]2C[C@@H](O)[C@@H]2S(N)(=O)=O)C1

conformer	shape	ΔE (kJ/mol)
1	C1-N2-C3-C4 173°; C5-C6-C7-N8 -119°; C7-N8-C9-C10 140°; C10-C11-O12-H34 175°; C11-C13-S14-N15 62°	0.0
2	C1-N2-C3-C4 172°; C5-C6-C7-N8 119°; C7-N8-C9-C10 132°; C10-C11-O12-H34 177°; C11-C13-S14-N15 178°	0.3
3	C1-N2-C3-C4 173°; C5-C6-C7-N8 -115°; C7-N8-C9-C10 143°; C10-C11-O12-H34 174°; C11-C13-S14-N15 -56°	1.0
4	C1-N2-C3-C4 171°; C5-C6-C7-N8 122°; C7-N8-C9-C10 128°; C10-C11-O12-H34 178°; C11-C13-S14-N15 178°	1.3
5	C1-N2-C3-C4 64°; C5-C6-C7-N8 -112°; C7-N8-C9-C10 138°; C10-C11-O12-H34 45°; C11-C13-S14-N15 71°	10.4

CN[C@H]1CC[C@@H](/C=N/[C@@H]2C[C@H](O)[C@H]2S(N)(=O)=O)C1

conformer	shape	ΔE (kJ/mol)
1	C1-N2-C3-C4 175°; C5-C6-C7-N8 115°; C7-N8-C9-C10 -134°; C10-C11-O12-H34 -176°; C11-C13-S14-N15 -178°	0.0
2	C1-N2-C3-C4 171°; C5-C6-C7-N8 -127°; C7-N8-C9-C10 -139°; C10-C11-O12-H34 -173°; C11-C13-S14-N15 58°	0.7
3	C1-N2-C3-C4 71°; C5-C6-C7-N8 -5°; C7-N8-C9-C10 -138°; C10-C11-O12-H34 -173°; C11-C13-S14-N15 58°	3.7
4	C1-N2-C3-C4 172°; C5-C6-C7-N8 -127°; C7-N8-C9-C10 -148°; C10-C11-O12-H34 84°; C11-C13-S14-N15 -79°	4.9
5	C1-N2-C3-C4 72°; C5-C6-C7-N8 -5°; C7-N8-C9-C10 -142°; C10-C11-O12-H34 -47°; C11-C13-S14-N15 -74°	5.2

CN[C@@H]1CC[C@H](/C=N\c2ncno2)CC1

conformer	shape	ΔE (kJ/mol)
1	C1-N2-C3-C4 -63°; C5-C6-C7-N8 102°; C7-N8-C9-N10 -53°; N2 on C3 axial; C7 on C6 equatorial	0.0
2	C1-N2-C3-C4 -61°; C5-C6-C7-N8 135°; C7-N8-C9-N10 53°; N2 on C3 axial; C7 on C6 equatorial	0.2
3	C1-N2-C3-C4 -72°; C5-C6-C7-N8 140°; C7-N8-C9-N10 51°; N2 on C3 equatorial; C7 on C6 axial	1.0
4	C1-N2-C3-C4 -57°; C5-C6-C7-N8 -42°; C7-N8-C9-N10 -70°; N2 on C3 axial; C7 on C6 equatorial	5.1

CN[C@@H]1CC[C@@H](/C=N\c2ncno2)CC1

conformer	shape	ΔE (kJ/mol)
1	C1-N2-C3-C4 -173°; C5-C6-C7-N8 -138°; C7-N8-C9-N10 -51°; N2 on C3 equatorial; C7 on C6 equatorial	0.0
2	C1-N2-C3-C4 -170°; C5-C6-C7-N8 -98°; C7-N8-C9-N10 54°; N2 on C3 axial; C7 on C6 axial	7.5
3	C1-N2-C3-C4 -62°; C5-C6-C7-N8 -98°; C7-N8-C9-N10 53°; N2 on C3 axial; C7 on C6 axial	13.1
4	C1-N2-C3-C4 -158°; C5-C6-C7-N8 -103°; C7-N8-C9-N10 54°	19.9
5	C1-N2-C3-C4 -64°; C5-C6-C7-N8 -101°; C7-N8-C9-N10 53°	20.1